Calculated reaction enthalpies from bond strengths (gas phase, 298.15 K, bond dissociation enthalpies in kJ/mol, ±2 kJ/mol)

COc1ccc(C=CC#N)cc1 + C (methane) -> CC#N (acetonitrile) + C=Cc1ccc(OC)cc1
Broken: C-C in COc1ccc(C=CC#N)cc1 558.3, C-H in C (methane) 438.0
Formed: C-C in CC#N (acetonitrile) 511.7, C-H in C=Cc1ccc(OC)cc1 464.2
ΔH = 996.3 - 975.9 = 20.4 kJ/mol